Distorted molecules, computed positions (bohr), displacements from the relaxed shape (bohr), forces (hartree/bohr, ±0.00018) and work on the way back, half of force times distance (hartree). Atoms in the order of the SMILES, hydrogens last

CC#C[C@H](CBr)C(=O)O:

atom,x (bohr),y (bohr),z (bohr),dx (bohr),dy (bohr),dz (bohr),Fx (hartree/bohr),Fy (hartree/bohr),Fz (hartree/bohr),work (hartree)
C1,1.234,-5.876,-0.064,0.001,0.013,0.024,0.0147,-0.0368,-0.0193,0.0005
C2,1.009,-3.220,-0.209,0.079,-0.068,0.011,-0.0199,0.1206,-0.0051,0.0049
C3,0.665,-0.871,-0.353,-0.010,0.022,0.003,0.0176,-0.0806,0.0074,0.0010
C4,0.366,1.922,-0.379,0.024,0.067,0.045,-0.0070,-0.0365,-0.0141,0.0016
C5,1.267,3.008,2.047,0.004,0.000,0.006,-0.0226,0.0159,0.0049,0.0000
Br6,1.200,6.661,1.812,-0.051,-0.009,-0.015,0.0019,0.0041,0.0012,0.0001
C7,-2.399,2.353,-0.775,0.050,-0.075,0.043,-0.0178,0.0253,-0.0176,0.0018
O8,-3.954,2.620,0.824,0.023,-0.002,-0.021,-0.0095,-0.0064,0.0236,0.0004
O9,-2.994,2.674,-3.229,0.016,0.031,0.054,0.0116,-0.0076,-0.0120,0.0003
H10,2.368,-6.559,-1.744,0.097,0.025,-0.023,-0.0145,0.0035,0.0181,0.0009
H11,2.289,-6.421,1.619,0.023,0.003,0.011,-0.0030,-0.0022,0.0005,0.0000
H12,-0.634,-6.789,-0.078,-0.033,0.027,-0.034,0.0085,0.0014,0.0007,0.0001
H13,1.301,2.605,-2.053,-0.094,-0.036,-0.043,0.0088,0.0079,-0.0017,0.0005
H14,3.133,2.464,2.402,-0.063,0.014,-0.025,0.0262,-0.0065,0.0076,0.0010
H15,-0.007,2.531,3.587,-0.032,0.028,-0.005,0.0028,-0.0018,-0.0016,0.0001
H16,-4.794,2.914,-3.414,0.016,-0.021,-0.036,0.0022,-0.0004,0.0074,0.0001

Sum of the work: 0.0132 hartree. Energy above the relaxed shape: 0.0134 hartree

N#CCC/C(N)=N/O:

atom,x (bohr),y (bohr),z (bohr),dx (bohr),dy (bohr),dz (bohr),Fx (hartree/bohr),Fy (hartree/bohr),Fz (hartree/bohr),work (hartree)
N1,-1.693,-5.176,2.118,0.000,0.000,0.000,-0.0006,-0.0004,-0.0002,0.0000
C2,-0.024,-4.112,1.190,0.000,0.000,0.000,0.0057,0.0042,0.0024,0.0000
C3,1.983,-2.676,-0.055,0.000,0.000,0.000,0.0387,0.0297,0.0498,0.0000
C4,0.928,-0.631,-1.824,0.000,0.000,0.000,0.0039,0.0026,0.0049,0.0000
C5,-0.420,1.448,-0.458,0.000,0.000,0.000,-0.0007,-0.0003,-0.0002,0.0000
N6,-2.797,1.020,0.457,0.000,0.000,0.000,0.0002,0.0001,-0.0002,0.0000
N7,0.754,3.569,-0.309,0.000,0.000,0.000,0.0000,0.0004,-0.0002,0.0000
O8,-0.753,5.306,1.075,0.000,0.000,0.000,0.0004,0.0002,0.0000,0.0000
H9,3.140,-3.998,-1.127,0.000,0.000,0.000,0.0035,0.0022,0.0039,0.0000
H10,3.532,-1.560,1.820,0.357,0.258,0.433,-0.0508,-0.0369,-0.0607,0.0270
H11,-0.341,-1.496,-3.200,0.000,0.000,0.000,0.0000,-0.0012,0.0005,0.0000
H12,2.500,0.222,-2.834,0.000,0.000,0.000,-0.0002,-0.0001,0.0000,0.0000
H13,-3.446,2.328,1.673,0.000,0.000,0.000,0.0000,0.0001,0.0001,0.0000
H14,-3.292,-0.774,0.832,0.000,0.000,0.000,0.0000,-0.0001,0.0001,0.0000
H15,0.285,6.790,1.074,0.000,0.000,0.000,-0.0002,-0.0004,-0.0001,0.0000

Sum of the work: 0.0270 hartree. Energy above the relaxed shape: 0.0365 hartree

C#CC/C=C\C=N\c1ccccc1:

atom,x (bohr),y (bohr),z (bohr),dx (bohr),dy (bohr),dz (bohr),Fx (hartree/bohr),Fy (hartree/bohr),Fz (hartree/bohr),work (hartree)
C1,8.710,-2.592,-3.890,-0.214,0.292,-0.052,0.2392,-0.1937,-0.3613,0.0445
C2,7.698,-1.926,-2.288,-0.088,-0.125,-0.097,-0.2380,0.1964,0.3886,0.0207
C3,6.346,-0.377,0.074,-0.045,0.165,0.235,-0.1391,-0.1585,-0.1438,0.0268
C4,5.064,-2.628,1.655,-0.127,-0.198,0.061,-0.0435,0.0520,0.0077,0.0022
C5,2.380,-2.750,2.324,-0.358,-0.169,0.113,0.2157,-0.0399,-0.0141,0.0360
C6,0.795,-1.128,1.540,0.054,-0.175,0.276,-0.1682,0.1474,-0.1052,0.0320
N7,-1.680,-1.150,2.069,-0.148,0.104,0.035,0.0897,-0.0585,0.0410,0.0090
C8,-3.338,0.336,1.030,0.085,0.036,0.047,-0.0252,0.0235,-0.0992,0.0030
C9,-5.182,1.288,2.355,0.105,0.051,-0.240,-0.0369,-0.0024,0.1445,0.0193
C10,-7.183,2.774,1.526,0.021,0.019,-0.125,-0.0156,0.0253,0.0118,0.0007
C11,-7.384,3.459,-0.909,-0.066,0.152,0.010,0.1319,-0.1127,-0.0135,0.0130
C12,-5.320,2.012,-2.881,0.176,-0.315,-0.342,-0.1882,0.1522,0.0230,0.0445
C13,-3.677,0.826,-1.722,-0.126,-0.004,-0.123,0.1759,-0.1015,0.0131,0.0117
H14,9.790,-3.866,-5.220,-0.140,-0.040,0.077,-0.0219,0.0337,0.0198,-0.0016
H15,5.002,0.870,-1.043,0.001,0.138,-0.067,0.0122,-0.0154,0.0254,0.0019
H16,7.647,0.546,0.774,-0.064,-0.080,-0.142,0.1266,0.0895,0.0842,0.0136
H17,6.447,-3.865,2.538,-0.035,-0.078,0.122,-0.0076,-0.0029,-0.0035,0.0000
H18,2.042,-4.132,3.534,-0.078,-0.109,0.013,-0.0279,-0.0604,0.0509,-0.0047
H19,1.092,0.448,-0.040,-0.124,-0.080,0.054,0.0166,-0.0341,0.0341,-0.0013
H20,-5.043,0.794,4.716,0.150,0.031,0.137,-0.0066,0.0154,-0.0717,0.0052
H21,-8.543,3.589,2.895,0.083,0.097,-0.023,0.0117,-0.0099,-0.0075,-0.0001
H22,-8.823,4.432,-1.399,0.006,-0.032,0.255,-0.0938,0.0687,-0.0477,0.0075
H23,-5.737,2.891,-4.653,-0.138,0.183,-0.109,0.0168,-0.0181,-0.0174,0.0019
H24,-2.127,0.111,-3.193,0.045,0.092,-0.323,-0.0237,0.0038,0.0408,0.0069

Sum of the work: 0.2924 hartree. Energy above the relaxed shape: 0.2991 hartree

COCN(C=O)CS(C)(=O)=O:

atom,x (bohr),y (bohr),z (bohr),dx (bohr),dy (bohr),dz (bohr),Fx (hartree/bohr),Fy (hartree/bohr),Fz (hartree/bohr),work (hartree)
C1,-4.229,4.312,-0.169,0.016,0.034,0.046,0.0138,-0.0016,-0.0221,0.0004
O2,-1.906,4.162,1.134,0.038,-0.014,-0.012,-0.0002,0.0046,0.0036,0.0001
C3,-1.356,1.778,2.097,0.045,0.012,0.019,-0.0354,-0.0155,-0.0201,0.0011
N4,-0.771,-0.069,0.047,-0.016,-0.063,-0.049,0.0172,0.0468,0.0425,0.0027
C5,-2.317,-1.888,-0.597,0.055,-0.023,0.055,-0.0348,-0.0388,-0.0354,0.0015
O6,-1.967,-3.356,-2.378,-0.023,-0.001,-0.037,-0.0016,0.0104,0.0204,0.0004
C7,1.487,0.333,-1.273,-0.061,-0.050,0.013,0.0353,0.0208,-0.0220,0.0017
S8,4.257,-1.093,0.243,0.033,0.025,0.081,0.0038,-0.0150,-0.0878,0.0037
C9,3.687,-4.343,-0.254,0.022,0.032,-0.010,-0.0237,-0.0063,0.0217,0.0005
O10,4.225,-0.569,2.821,0.090,-0.009,0.005,-0.0016,0.0137,0.0567,0.0000
O11,6.381,-0.410,-1.342,0.000,0.004,-0.029,-0.0124,0.0001,0.0146,0.0002
H12,-4.191,3.102,-1.836,-0.019,-0.022,0.089,0.0019,0.0027,-0.0053,0.0003
H13,-5.793,3.686,0.887,0.029,0.041,-0.076,-0.0188,-0.0084,0.0241,0.0014
H14,-4.585,6.249,-0.725,-0.047,0.011,0.016,0.0058,0.0018,-0.0002,0.0001
H15,-3.002,0.977,3.132,0.010,0.000,0.026,0.0091,0.0040,-0.0045,0.0000
H16,0.187,2.026,3.332,-0.018,0.052,-0.006,0.0202,-0.0025,0.0104,0.0003
H17,-4.095,-1.882,0.492,0.027,0.007,0.028,0.0039,-0.0033,0.0010,-0.0001
H18,1.353,-0.391,-3.242,-0.018,-0.038,-0.044,0.0030,0.0022,0.0154,0.0004
H19,2.032,2.400,-1.353,-0.005,0.018,-0.024,-0.0097,-0.0214,0.0021,0.0002
H20,3.590,-4.768,-2.248,0.027,0.024,0.002,-0.0017,0.0018,-0.0024,0.0000
H21,1.889,-4.879,0.764,-0.033,0.019,0.060,0.0192,0.0062,-0.0146,0.0007
H22,5.228,-5.339,0.635,-0.048,-0.027,0.011,0.0067,-0.0021,0.0018,0.0001

Sum of the work: 0.0156 hartree. Energy above the relaxed shape: 0.0154 hartree

N#CCCC(=N)C1CCC1:

atom,x (bohr),y (bohr),z (bohr),dx (bohr),dy (bohr),dz (bohr),Fx (hartree/bohr),Fy (hartree/bohr),Fz (hartree/bohr),work (hartree)
N1,-7.401,5.072,2.294,0.201,-0.156,0.057,-0.3797,0.2927,-0.1087,0.0641
C2,-5.915,3.926,2.720,0.000,0.000,0.000,0.3798,-0.2927,0.1084,0.0000
C3,-3.768,2.273,3.265,0.000,0.000,0.000,-0.0003,0.0004,0.0006,0.0000
C4,-2.593,1.271,0.833,0.000,0.000,0.000,-0.0006,0.0004,0.0006,0.0000
C5,-0.380,-0.451,1.306,0.000,0.000,0.000,-0.0001,0.0000,-0.0003,0.0000
N6,0.322,-0.867,3.570,0.000,0.000,0.000,0.0004,-0.0003,0.0004,0.0000
C7,0.822,-1.522,-1.023,0.000,0.000,0.000,-0.0002,0.0001,-0.0002,0.0000
C8,3.395,-2.880,-0.882,0.000,0.000,0.000,0.0002,-0.0003,0.0001,0.0000
C9,4.057,-1.676,-3.458,0.000,0.000,0.000,0.0002,0.0005,0.0000,0.0000
C10,2.011,0.342,-2.954,0.000,0.000,0.000,-0.0001,-0.0004,-0.0002,0.0000
H11,-2.374,3.316,4.360,0.000,0.000,0.000,-0.0002,-0.0006,-0.0004,0.0000
H12,-4.398,0.716,4.451,0.000,0.000,0.000,0.0004,0.0002,-0.0003,0.0000
H13,-4.008,0.254,-0.275,0.000,0.000,0.000,0.0003,-0.0001,0.0001,0.0000
H14,-1.974,2.841,-0.357,0.000,0.000,0.000,0.0001,-0.0001,0.0000,0.0000
H15,1.836,-2.059,3.593,0.000,0.000,0.000,-0.0003,0.0002,-0.0001,0.0000
H16,-0.556,-2.711,-2.000,0.000,0.000,0.000,0.0001,0.0002,0.0001,0.0000
H17,4.566,-2.082,0.615,0.000,0.000,0.000,0.0000,0.0001,0.0000,0.0000
H18,3.402,-4.928,-0.730,0.000,0.000,0.000,-0.0001,0.0000,0.0000,0.0000
H19,3.513,-2.903,-5.015,0.000,0.000,0.000,-0.0001,-0.0002,-0.0001,0.0000
H20,5.985,-1.033,-3.747,0.000,0.000,0.000,0.0000,0.0000,0.0001,0.0000
H21,0.851,0.972,-4.528,0.000,0.000,0.000,0.0001,0.0000,0.0001,0.0000
H22,2.800,1.979,-1.984,0.000,0.000,0.000,0.0000,0.0000,0.0001,0.0000

Sum of the work: 0.0641 hartree. Energy above the relaxed shape: 0.0550 hartree